**Conformers (computed, isolated molecules, atoms numbered as in the SMILES, hydrogens last, ±0.4 kJ/mol)**

**NC[C@@H]1CC[C@@H]1Cl**

| conformer | shape | ΔE (kJ/mol) |
| --- | --- | --- |
| 1 | H8-N1-C2-C3 -164°; N1-C2-C3-C4 44° | 0.00 |
| 2 | H8-N1-C2-C3 -70°; N1-C2-C3-C4 -178° | 0.98 |
| 3 | H8-N1-C2-C3 -72°; N1-C2-C3-C4 172° | 1.68 |
| 4 | H8-N1-C2-C3 -63°; N1-C2-C3-C4 170° | 3.26 |
| 5 | H8-N1-C2-C3 -58°; N1-C2-C3-C4 45° | 4.65 |

**NC[C@@H]1CC[C@@H]1O**

| conformer | shape | ΔE (kJ/mol) |
| --- | --- | --- |
| 1 | H8-N1-C2-C3 177°; N1-C2-C3-C4 54°; C5-C6-O7-H18 -57°; hydrogen bond O7-H···N1 2.07 Å | 0.00 |
| 2 | H8-N1-C2-C3 -177°; N1-C2-C3-C4 167°; C5-C6-O7-H18 -120°; hydrogen bond O7-H···N1 1.97 Å | 0.14 |
| 3 | H8-N1-C2-C3 61°; N1-C2-C3-C4 156°; C5-C6-O7-H18 -160°; hydrogen bond O7-H···N1 2.22 Å | 4.91 |
| 4 | H8-N1-C2-C3 165°; N1-C2-C3-C4 47°; C5-C6-O7-H18 -88°; hydrogen bond O7-H···N1 1.92 Å | 7.25 |
| 5 | H8-N1-C2-C3 176°; N1-C2-C3-C4 176°; C5-C6-O7-H18 75°; hydrogen bond N1-H···O7 2.26 Å | 10.00 |

**NC[C@@H]1CC[C@H]1O**

| conformer | shape | ΔE (kJ/mol) |
| --- | --- | --- |
| 1 | H8-N1-C2-C3 71°; N1-C2-C3-C4 166°; C5-C6-O7-H18 170° | 0.00 |
| 2 | H8-N1-C2-C3 -56°; N1-C2-C3-C4 176°; C5-C6-O7-H18 58° | 3.95 |
| 3 | H8-N1-C2-C3 65°; N1-C2-C3-C4 171°; C5-C6-O7-H18 52° | 5.64 |
| 4 | H8-N1-C2-C3 -82°; N1-C2-C3-C4 158°; C5-C6-O7-H18 148° | 7.05 |
| 5 | H8-N1-C2-C3 -61°; N1-C2-C3-C4 -68°; C5-C6-O7-H18 -82° | 8.24 |